## Geometry of CO[C@@]1([C@@H](O)C(F)(F)F)N[C@@H]2CCOC[C@H]2C[C@H]1NO, C11H19F3N2O4, calculated (isolated molecules, Å, at the energy minimum)

39
C11H19F3N2O4
N 2.91 -0.28 0.59
C 1.70 0.07 -0.18
O 2.90 0.36 1.88
H 2.55 -2.21 1.09
H -1.30 0.97 0.63
C 1.10 -2.36 -0.10
F -0.44 -3.19 -1.69
C 0.57 -0.91 0.20
H 2.06 2.17 -0.44
H -2.16 0.72 -2.27
H 0.15 3.88 -1.14
H -1.55 -1.35 1.76
H 3.71 0.15 0.15
C -1.08 0.75 -0.42
H -0.77 3.38 0.29
C -2.35 0.97 -1.23
H 1.96 -0.15 -1.22
O -1.74 3.31 -1.54
C -0.01 1.74 -0.88
H -1.32 -1.28 -0.48
C -2.77 2.43 -1.11
H -3.16 0.33 -0.87
H 1.09 1.78 0.97
H -3.63 2.65 -1.74
C -0.60 -1.40 2.29
F 0.65 -4.62 -0.52
O 1.84 -2.86 0.97
H -0.31 -2.44 2.44
H 0.18 1.53 -1.94
C 1.26 1.53 -0.07
H 2.15 -0.07 2.30
H 1.72 -2.27 -1.01
C -0.56 3.15 -0.77
O 0.42 -0.68 1.60
H -0.71 -0.91 3.25
F -0.96 -3.51 0.37
C 0.08 -3.43 -0.48
H -3.03 2.66 -0.07
N -0.58 -0.61 -0.59

Rotational constants (GHz): 0.512, 0.256, 0.202